Enthalpies of isomers, calculated (gas phase, 298.15 K):

C7H11N (±1.5 kJ/mol)

| isomer | enthalpy above the lowest of these (kJ/mol) |
| --- | --- |
| CCC1C=CNC=C1 | 0 |
| NCC1C=CCC=C1 | 13 |
| CCN1C=CC=CC1 | 34 |
| CN(C)C1C=CC=C1 | 78 |
| C=C(C)[C@H]1C=C1CN | 214 |
| C=C[C@H]1[C@H]2[C@@H](CN)[C@@H]12 | 222 |
| CN(C)[C@@H]1[C@H]2C=C[C@H]21 | 250 |
| C=CC1=C[C@H]1N(C)C | 254 |

C11H10N2O (±3 kJ/mol)

| isomer | enthalpy above the lowest of these (kJ/mol) |
| --- | --- |
| Cc1ccc2ccc(C(N)=O)nc2c1 | 0 |
| Cc1ccc2ccc(C(N)=O)cc2n1 | 12 |
| CC(=O)Nc1ccc2ccccc2n1 | 16 |
| CC(=O)c1ccc2ccc(N)cc2n1 | 62 |
| NCc1ccc2ccc(C=O)cc2n1 | 109 |
| C=Cc1cc(C#N)ccc1NC(C)=O | 131 |
| CN(C)c1cc2ccc(C#N)cc2o1 | 176 |
| CN(C)c1ccc2cc(C#N)oc2c1 | 212 |
| C=Cc1cc(-c2ccc(N)cc2)on1 | 263 |
| C=Cc1cc(-c2ccc(N)cc2)no1 | 265 |
| C=C(C)c1cc(-c2ccncc2)on1 | 286 |
| c1cc(-c2cc(C3CC3)no2)ccn1 | 329 |

C15H17N (±3 kJ/mol)

| isomer | enthalpy above the lowest of these (kJ/mol) |
| --- | --- |
| CC(C)(C)c1ccc(-c2ccccc2)cn1 | 0 |
| CC(C)c1cccc(Cc2ccccc2)n1 | 4 |
| CC(C)(C)c1ccc(-c2ccccc2)nc1 | 5 |

C18H23NO2S (±1.3 kJ/mol)

| isomer | enthalpy above the lowest of these (kJ/mol) |
| --- | --- |
| ONc1scc2cccc(CO[C@H]3CC[C@H]4CCC[C@@H]4C3)c12 | 0 |
| ONc1scc2cccc(CO[C@H]3CC[C@@H]4CCC[C@H]4C3)c12 | 2 |
| ONc1scc2cccc(CO[C@H]3CC[C@H]4CCC[C@H]4C3)c12 | 12 |
| ONc1scc2cccc(CO[C@H]3CC[C@@H]4CCC[C@@H]4C3)c12 | 17 |